# Isomers of C9H15N3O2 (calculated, isolated molecules, 298.15 K, machine-learned potential, ±0.2 kcal/mol)

| isomer | relative enthalpy (kcal/mol) |
| --- | --- |
| C#C[C@@]1(NC(C)=O)CCCO[C@@H]1NN | 2.2 |
| C#C[C@@]1(NC(C)=O)CCCO[C@H]1NN | 0.0 |